## Conformers (calculated, isolated molecules, atoms numbered as in the SMILES, hydrogens last, ±0.4 kJ/mol)

### C#C[C@@H]1CC[C@H](NC(C)=O)CC1

conformer	shape	relative energy (kJ/mol)
1	C5-C6-N7-C8 81°; C6-N7-C8-C9 -175°; C2 on C3 axial; N7 on C6 equatorial	0.0
2	C5-C6-N7-C8 85°; C6-N7-C8-C9 13°; C2 on C3 axial; N7 on C6 equatorial	11.4
3	C5-C6-N7-C8 -68°; C6-N7-C8-C9 -10°; C2 on C3 axial; N7 on C6 equatorial	24.8
4	C5-C6-N7-C8 75°; C6-N7-C8-C9 -178°	25.3
5	C5-C6-N7-C8 78°; C6-N7-C8-C9 177°	25.4

### C#C[C@@H]1CC[C@@H](NC(C)=O)CC1

conformer	shape	relative energy (kJ/mol)
1	C5-C6-N7-C8 -79°; C6-N7-C8-C9 177°; C2 on C3 equatorial; N7 on C6 equatorial	0.0
2	C5-C6-N7-C8 -85°; C6-N7-C8-C9 -13°; C2 on C3 equatorial; N7 on C6 equatorial	10.8
3	C5-C6-N7-C8 -74°; C6-N7-C8-C9 -10°; C2 on C3 equatorial; N7 on C6 equatorial	14.1
4	C5-C6-N7-C8 -159°; C6-N7-C8-C9 177°	26.0
5	C5-C6-N7-C8 60°; C6-N7-C8-C9 -8°; C2 on C3 equatorial; N7 on C6 equatorial	26.2

### C#C[C@@H]1CC[C@H](OC(F)(F)F)CC1

conformer	shape	relative energy (kJ/mol)
1	C5-C6-O7-C8 132°; C6-O7-C8-F9 177°; C2 on C3 axial; O7 on C6 equatorial	0.0
2	C5-C6-O7-C8 171°; C6-O7-C8-F9 -42°; C2 on C3 axial; O7 on C6 equatorial	3.5
3	C5-C6-O7-C8 -86°; C6-O7-C8-F9 -75°; C2 on C3 axial; O7 on C6 equatorial	12.0
4	C5-C6-O7-C8 101°; C6-O7-C8-F9 63°	24.8
5	C5-C6-O7-C8 101°; C6-O7-C8-F9 -177°	27.0

### C#C[C@@H]1CC[C@@H](OC(F)(F)F)CC1

conformer	shape	relative energy (kJ/mol)
1	C5-C6-O7-C8 -106°; C6-O7-C8-F9 -63°; C2 on C3 equatorial; O7 on C6 equatorial	0.0
2	C5-C6-O7-C8 42°; C6-O7-C8-F9 167°; C2 on C3 equatorial; O7 on C6 equatorial	12.0
3	C5-C6-O7-C8 -100°; C6-O7-C8-F9 178°	23.9
4	C5-C6-O7-C8 -143°; C6-O7-C8-F9 -176°	25.0
5	C5-C6-O7-C8 -139°; C6-O7-C8-F9 -57°	25.1

### C#C[C@@H]1CC[C@H]([N+](=O)[O-])CC1

conformer	shape	relative energy (kJ/mol)
1	C5-C6-N7-O8 -63°; C2 on C3 equatorial; N7 on C6 axial	0.0
2	C5-C6-N7-O8 151°	16.0
3	C5-C6-N7-O8 -63°	18.2

### C#C[C@@H]1CC[C@@H]([SiH3])CC1

conformer	shape	relative energy (kJ/mol)
1	C2 on C3 equatorial; Si7 on C6 equatorial	0.0
2	differs in other angles	25.8
3	differs in other angles	25.9